# Bond dissociation enthalpies (calculated, isolated molecules, 298.15 K, ±0.4 kcal/mol)

## Sc1ncc[nH]1

bond: radicals formed; bond dissociation enthalpy (kcal/mol)
C-S: sulfanyl radical, [SH] + [c]1ncc[nH]1; 91.5
S-H: [S]c1ncc[nH]1 + hydrogen atom, [H]; 75.9
C-H: Sc1n[c]c[nH]1 + hydrogen atom, [H]; 117.9
C-H: Sc1nc[c][nH]1 + hydrogen atom, [H]; 120.0
N-H: SC1=NC=C[N]1 + hydrogen atom, [H]; 87.2

## c1nc(C2CC2)c[nH]1

C-C: [c]1c[nH]cn1 + [CH]1CC1; 117.3
C-H: [c]1nc(C2CC2)c[nH]1 + hydrogen atom, [H]; 114.7
C-H: c1nc([C]2CC2)c[nH]1 + hydrogen atom, [H]; 99.2
C-H: [CH]1CC1c1c[nH]cn1 + hydrogen atom, [H]; 108.1
C-H: [c]1[nH]cnc1C1CC1 + hydrogen atom, [H]; 120.0
N-H: C1=NC(C2CC2)=C[N]1 + hydrogen atom, [H]; 89.1